Conformers, computed (gas phase, atoms numbered as in the SMILES, hydrogens last, machine-learned potential, ±0.004 eV)

OB(O)[C@H]1O[C@@H]1c1ccc(Cl)cc1:

conformer	shape	relative energy (eV)
1	H14-O1-B2-O3 1°; O1-B2-O3-H15 -176°; O1-B2-C4-O5 174°; O5-C6-C7-C8 161°; hydrogen bond O3-H···O5 2.26 Å	0.000
2	H14-O1-B2-O3 -176°; O1-B2-O3-H15 -179°; O1-B2-C4-O5 -6°; O5-C6-C7-C8 -19°; hydrogen bond O1-H···O5 2.26 Å	0.100
3	H14-O1-B2-O3 -2°; O1-B2-O3-H15 -1°; O1-B2-C4-O5 -30°; O5-C6-C7-C8 -19°	0.249

C[Si](C)(C)C(=O)/C=C/[C@H](O)Oc1ccccc1:

conformer	shape	relative energy (eV)
1	C1-Si2-C5-O6 -119°; Si2-C5-C7-C8 2°; C7-C8-C9-O10 -12°; C8-C9-O10-H30 -57°; C8-C9-O11-C12 -163°	0.000
2	C1-Si2-C5-O6 -119°; Si2-C5-C7-C8 -1°; C7-C8-C9-O10 -109°; C8-C9-O10-H30 -60°; C8-C9-O11-C12 -162°	0.033
3	C1-Si2-C5-O6 9°; Si2-C5-C7-C8 179°; C7-C8-C9-O10 126°; C8-C9-O10-H30 -54°; C8-C9-O11-C12 -163°	0.038
4	C1-Si2-C5-O6 -134°; Si2-C5-C7-C8 172°; C7-C8-C9-O10 123°; C8-C9-O10-H30 -53°; C8-C9-O11-C12 -162°	0.040
5	C1-Si2-C5-O6 0°; Si2-C5-C7-C8 -174°; C7-C8-C9-O10 -14°; C8-C9-O10-H30 -60°; C8-C9-O11-C12 -162°	0.054

CC[P@](CSC)c1nn[nH]c1NCc1cccc(CCO)c1:

conformer	shape	relative energy (eV)
1	C1-C2-P3-C4 175°; C2-P3-C4-S5 -169°; P3-C4-S5-C6 100°; C2-P3-C7-N8 32°; N10-C11-N12-C13 -59°; hydrogen bond O21-H···N9 2.10 Å	0.000
2	C1-C2-P3-C4 -176°; C2-P3-C4-S5 -179°; P3-C4-S5-C6 -62°; C2-P3-C7-N8 -8°; N10-C11-N12-C13 -81°	0.197
3	C1-C2-P3-C4 175°; C2-P3-C4-S5 75°; P3-C4-S5-C6 73°; C2-P3-C7-N8 44°; N10-C11-N12-C13 -37°	0.226
4	C1-C2-P3-C4 -82°; C2-P3-C4-S5 -62°; P3-C4-S5-C6 -93°; C2-P3-C7-N8 -153°; N10-C11-N12-C13 -4°	0.237
5	C1-C2-P3-C4 175°; C2-P3-C4-S5 -46°; P3-C4-S5-C6 96°; C2-P3-C7-N8 24°; N10-C11-N12-C13 -37°	0.247

COc1coc(Cl)n1:

conformer	shape	relative energy (eV)
1	C1-O2-C3-C4 179°	0.000
2	C1-O2-C3-C4 -1°	0.010

12
COc1coc(Cl)n1 conformer 1, 0.000 eV
C 0.270 -0.483 -2.040
O -0.506 -0.951 -0.937
C -0.323 -0.291 0.210
C -0.946 -0.522 1.391
O -0.442 0.397 2.293
C 0.437 1.100 1.579
Cl 1.261 2.337 2.383
N 0.569 0.759 0.342
H 0.002 -1.123 -2.872
H 1.333 -0.565 -1.825
H 0.030 0.554 -2.267
H -1.685 -1.211 1.745

12
COc1coc(Cl)n1 conformer 2, 0.010 eV
C 0.644 -1.982 -0.171
O 0.032 -1.022 -1.017
C -0.188 0.148 -0.415
C 0.060 0.565 0.852
O -0.370 1.878 0.930
C -0.838 2.130 -0.297
Cl -1.455 3.678 -0.569
N -0.768 1.166 -1.147
H 0.776 -2.878 -0.767
H 0.005 -2.199 0.687
H 1.614 -1.622 0.177
H 0.487 0.139 1.738